Effects of one substituent, calculated (gas phase, 298.15 K, from a machine-learned potential, ±2 kJ/mol):

Bond dissociation enthalpy:

substituent,molecule,product,bond dissociation enthalpy (kJ/mol)
chloromethyl,COC(O)(CCl)C[N+](=O)[O-],COC(O)([CH][N+](=O)[O-])CCl + [H],424
4-fluorophenyl,COC(O)(C[N+](=O)[O-])c1ccc(F)cc1,COC(O)([CH][N+](=O)[O-])c1ccc(F)cc1 + [H],426
dimethylamino,COC(O)(C[N+](=O)[O-])N(C)C,COC(O)([CH][N+](=O)[O-])N(C)C + [H],423
ethynyl,C#CC(O)(C[N+](=O)[O-])OC,C#CC(O)([CH][N+](=O)[O-])OC + [H],427
4-(trifluoromethyl)phenyl,COC(O)(C[N+](=O)[O-])c1ccc(C(F)(F)F)cc1,COC(O)([CH][N+](=O)[O-])c1ccc(C(F)(F)F)cc1 + [H],426
trifluoromethoxy,COC(O)(C[N+](=O)[O-])OC(F)(F)F,COC(O)([CH][N+](=O)[O-])OC(F)(F)F + [H],428
mercapto,COC(O)(S)C[N+](=O)[O-],COC(O)(S)[CH][N+](=O)[O-] + [H],417
ethyl,CCC(O)(C[N+](=O)[O-])OC,CCC(O)([CH][N+](=O)[O-])OC + [H],423
H,COC(O)C[N+](=O)[O-],COC(O)[CH][N+](=O)[O-] + [H],423

substituent,molecule,product,bond dissociation enthalpy (kJ/mol)
isopropyl,COC(=O)CC(N)CC(C)C,COC(=O)CC([NH])CC(C)C + [H],421
cyano,COC(=O)CC(N)CC#N,COC(=O)CC([NH])CC#N + [H],424
nitro,COC(=O)CC(N)C[N+](=O)[O-],COC(=O)CC([NH])C[N+](=O)[O-] + [H],426
methoxycarbonyl,COC(=O)CC(N)CC(=O)OC,COC(=O)CC([NH])CC(=O)OC + [H],423
methoxy,COCC(N)CC(=O)OC,COCC([NH])CC(=O)OC + [H],428
fluoro,COC(=O)CC(N)CF,COC(=O)CC([NH])CF + [H],425
formyl,COC(=O)CC(N)CC=O,COC(=O)CC([NH])CC=O + [H],427
mercapto,COC(=O)CC(N)CS,COC(=O)CC([NH])CS + [H],426
benzyl,COC(=O)CC(N)CCc1ccccc1,COC(=O)CC([NH])CCc1ccccc1 + [H],422
acetyl,COC(=O)CC(N)CC(C)=O,COC(=O)CC([NH])CC(C)=O + [H],422
carboxy,COC(=O)CC(N)CC(=O)O,COC(=O)CC([NH])CC(=O)O + [H],426
dimethylamino,COC(=O)CC(N)CN(C)C,COC(=O)CC([NH])CN(C)C + [H],427
aminomethyl,COC(=O)CC(N)CCN,COC(=O)CC([NH])CCN + [H],422
methylthio,COC(=O)CC(N)CSC,COC(=O)CC([NH])CSC + [H],428
methyl,CCC(N)CC(=O)OC,CCC([NH])CC(=O)OC + [H],423
tert-butyl,COC(=O)CC(N)CC(C)(C)C,COC(=O)CC([NH])CC(C)(C)C + [H],419
bromo,COC(=O)CC(N)CBr,COC(=O)CC([NH])CBr + [H],426
H,COC(=O)CC(C)N,COC(=O)CC(C)[NH] + [H],425
hydroxy,COC(=O)CC(N)CO,COC(=O)CC([NH])CO + [H],424
methylsulfonyl,COC(=O)CC(N)CS(C)(=O)=O,COC(=O)CC([NH])CS(C)(=O)=O + [H],428
trifluoromethyl,COC(=O)CC(N)CC(F)(F)F,COC(=O)CC([NH])CC(F)(F)F + [H],430
cyclopropyl,COC(=O)CC(N)CC1CC1,COC(=O)CC([NH])CC1CC1 + [H],423
acetoxy,COC(=O)CC(N)COC(C)=O,COC(=O)CC([NH])COC(C)=O + [H],424
vinyl,C=CCC(N)CC(=O)OC,C=CCC([NH])CC(=O)OC + [H],424
carbamoyl,COC(=O)CC(N)CC(N)=O,COC(=O)CC([NH])CC(N)=O + [H],424
acetamido,COC(=O)CC(N)CNC(C)=O,COC(=O)CC([NH])CNC(C)=O + [H],423
amino,COC(=O)CC(N)CN,COC(=O)CC([NH])CN + [H],422
phenyl,COC(=O)CC(N)Cc1ccccc1,COC(=O)CC([NH])Cc1ccccc1 + [H],424
ethynyl,C#CCC(N)CC(=O)OC,C#CCC([NH])CC(=O)OC + [H],424
ethyl,CCCC(N)CC(=O)OC,CCCC([NH])CC(=O)OC + [H],428
chloro,COC(=O)CC(N)CCl,COC(=O)CC([NH])CCl + [H],428
hydroxymethyl,COC(=O)CC(N)CCO,COC(=O)CC([NH])CCO + [H],425

Proton affinity:

substituent,molecule,product,proton affinity (kJ/mol)
tert-butyl,CC(C)c1cc(C(C)(C)C)n[nH]1,CC(C)c1cc(C(C)(C)C)[nH+][nH]1,953
nitro,CC(C)c1cc([N+](=O)[O-])n[nH]1,CC(C)c1cc([N+](=O)[O-])[nH+][nH]1,859
phenyl,CC(C)c1cc(-c2ccccc2)n[nH]1,CC(C)c1cc(-c2ccccc2)[nH+][nH]1,943
trifluoromethyl,CC(C)c1cc(C(F)(F)F)n[nH]1,CC(C)c1cc(C(F)(F)F)[nH+][nH]1,879
methylthio,CSc1cc(C(C)C)[nH]n1,CSc1cc(C(C)C)[nH][nH+]1,934
mercapto,CC(C)c1cc(S)n[nH]1,CC(C)c1cc(S)[nH+][nH]1,919
cyclopropyl,CC(C)c1cc(C2CC2)n[nH]1,CC(C)c1cc(C2CC2)[nH+][nH]1,948
methoxycarbonyl,COC(=O)c1cc(C(C)C)[nH]n1,COC(=O)c1cc(C(C)C)[nH][nH+]1,923
methylsulfonyl,CC(C)c1cc(S(C)(=O)=O)n[nH]1,CC(C)c1cc(S(C)(=O)=O)[nH+][nH]1,890
chloro,CC(C)c1cc(Cl)n[nH]1,CC(C)c1cc(Cl)[nH+][nH]1,901
H,CC(C)c1ccn[nH]1,CC(C)c1cc[nH+][nH]1,924
vinyl,C=Cc1cc(C(C)C)[nH]n1,C=Cc1cc(C(C)C)[nH][nH+]1,934
acetyl,CC(=O)c1cc(C(C)C)[nH]n1,CC(=O)c1cc(C(C)C)[nH][nH+]1,912
benzyl,CC(C)c1cc(Cc2ccccc2)n[nH]1,CC(C)c1cc(Cc2ccccc2)[nH+][nH]1,957
hydroxy,CC(C)c1cc(O)n[nH]1,CC(C)c1cc(O)[nH+][nH]1,923
carboxy,CC(C)c1cc(C(=O)O)n[nH]1,CC(C)c1cc(C(=O)O)[nH+][nH]1,904
ethynyl,C#Cc1cc(C(C)C)[nH]n1,C#Cc1cc(C(C)C)[nH][nH+]1,920
methoxy,COc1cc(C(C)C)[nH]n1,COc1cc(C(C)C)[nH][nH+]1,937
carbamoyl,CC(C)c1cc(C(N)=O)n[nH]1,CC(C)c1cc(C(N)=O)[nH+][nH]1,910
bromo,CC(C)c1cc(Br)n[nH]1,CC(C)c1cc(Br)[nH+][nH]1,905
aminomethyl,CC(C)c1cc(CN)n[nH]1,CC(C)c1cc(CN)[nH+][nH]1,963
formyl,CC(C)c1cc(C=O)n[nH]1,CC(C)c1cc(C=O)[nH+][nH]1,894
acetoxy,CC(=O)Oc1cc(C(C)C)[nH]n1,CC(=O)Oc1cc(C(C)C)[nH][nH+]1,942
acetamido,CC(=O)Nc1cc(C(C)C)[nH]n1,CC(=O)Nc1cc(C(C)C)[nH][nH+]1,958
fluoro,CC(C)c1cc(F)n[nH]1,CC(C)c1cc(F)[nH+][nH]1,889
hydroxymethyl,CC(C)c1cc(CO)n[nH]1,CC(C)c1cc(CO)[nH+][nH]1,948
dimethylamino,CC(C)c1cc(N(C)C)n[nH]1,CC(C)c1cc(N(C)C)[nH+][nH]1,970
cyano,CC(C)c1cc(C#N)n[nH]1,CC(C)c1cc(C#N)[nH+][nH]1,862
amino,CC(C)c1cc(N)n[nH]1,CC(C)c1cc(N)[nH+][nH]1,949
ethyl,CCc1cc(C(C)C)[nH]n1,CCc1cc(C(C)C)[nH][nH+]1,947